Calculated positions (Å), relaxed molecules. Atoms in no particular order

atom x y z
O1 -0.930 -1.318 -1.665
H2 -2.152 -1.357 1.087
H3 -0.432 -0.996 1.302
C4 1.433 -0.963 -1.768
H5 -1.530 -0.960 2.694
H6 -0.339 1.660 3.171
H7 -1.469 2.240 -0.704
C8 -1.439 -0.739 1.630
H9 1.684 -0.467 -2.712
O10 1.471 -2.355 -1.933
H11 0.729 1.105 -0.588
C12 -0.003 -0.561 -1.410
N13 2.359 -0.478 -0.778
H14 -0.271 2.841 1.868
N15 -0.130 0.655 -0.855
H16 0.545 -2.625 -2.024
H17 3.307 -0.586 -1.113
H18 0.607 1.300 1.723
C19 -0.304 1.774 2.088
C20 -1.410 1.185 -0.438
H21 2.278 -1.047 0.057
P22 -1.823 1.033 1.365
H23 -2.179 0.656 -0.999

Bonds of each atom but hydrogen, with their lengths:
O1: C12 1.224
C4: H9 1.096, O10 1.402, C12 1.534, N13 1.440
C8: H2 1.089, H3 1.090, H5 1.091, P22 1.832
O10: C4 1.402, H16 0.969
C12: O1 1.224, C4 1.534, N15 1.343
N13: C4 1.440, H17 1.011, H21 1.014
N15: H11 1.006, C12 1.343, C20 1.447
C19: H6 1.090, H14 1.090, H18 1.090, P22 1.838
C20: H7 1.090, N15 1.447, P22 1.856, H23 1.089
P22: C8 1.832, C19 1.838, C20 1.856

Double bond: O1=C12

SMILES: CP(C)CNC(=O)[C@@H](N)O

Atoms in the order of the SMILES: C19, P22, C8, C20, N15, C12, O1, C4, N13, O10

atom x y z
H1 1.897 -3.021 0.341
H2 -2.704 0.510 -0.283
C3 -0.721 -0.271 -0.444
H4 -0.794 -1.210 -0.984
O5 1.230 -2.396 0.050
H6 -1.935 0.805 -1.849
O7 -1.443 2.049 -0.291
C8 0.256 -0.112 0.458
H9 2.207 -0.306 2.217
C10 -1.760 0.759 -0.773
O11 -0.414 2.574 -1.161
H12 0.284 0.831 1.000
H13 0.379 2.165 -0.789
B14 1.281 -1.241 0.769
O15 2.237 -1.136 1.741

Bonds of each atom but hydrogen, with their lengths:
C3: H4 1.086, C8 1.339, C10 1.500
O5: H1 0.959, B14 1.361
O7: C10 1.413, O11 1.446
C8: C3 1.339, H12 1.088, B14 1.556
C10: H2 1.092, C3 1.500, H6 1.091, O7 1.413
O11: O7 1.446, H13 0.967
B14: O5 1.361, C8 1.556, O15 1.367
O15: H9 0.957, B14 1.367

Double bond: C3=C8

SMILES: OOC/C=C/B(O)O

Atoms in the order of the SMILES: O11, O7, C10, C3, C8, B14, O5, O15

atom x y z
H1 0.153 -0.987 1.629
H2 -1.284 1.184 0.147
H3 -1.240 0.872 -2.291
H4 3.472 1.262 -1.039
H5 -2.346 -2.231 2.146
C6 2.894 1.607 -0.183
C7 -2.167 -0.777 0.632
H8 -1.862 -0.842 -2.113
O9 0.976 0.539 -1.016
C10 -1.350 0.153 -0.183
H11 0.181 -1.379 -0.720
C12 1.757 0.667 0.067
H13 -3.227 -0.841 0.426
H14 3.520 1.658 0.700
C15 -0.116 -0.351 -0.863
C16 -1.306 -0.021 -1.688
O17 -0.425 -1.640 2.058
H18 2.504 2.594 -0.424
C19 -1.692 -1.556 1.611
O20 1.556 0.087 1.108

Bonds of each atom but hydrogen, with their lengths:
C6: H4 1.089, C12 1.496, H14 1.084, H18 1.088
C7: C10 1.482, H13 1.082, C19 1.338
O9: C12 1.341, C15 1.417
C10: H2 1.085, C7 1.482, C15 1.496, C16 1.516
C12: C6 1.496, O9 1.341, O20 1.209
C15: O9 1.417, C10 1.496, H11 1.080, C16 1.485
C16: H3 1.080, H8 1.079, C10 1.516, C15 1.485
O17: H1 0.972, C19 1.346
C19: H5 1.081, C7 1.338, O17 1.346
O20: C12 1.209

Double bonds: C7=C19, C12=O20

SMILES: CC(=O)O[C@@H]1C[C@H]1/C=C\O

Atoms in the order of the SMILES: C6, C12, O20, O9, C15, C16, C10, C7, C19, O17

atom x y z
H1 -0.769 2.889 -0.759
H2 1.598 0.179 3.477
N3 1.538 1.434 -2.339
H4 -2.415 1.098 -0.309
H5 1.498 1.209 2.018
C6 -0.839 2.017 -1.406
C7 -1.400 0.836 -0.611
C8 0.825 -2.027 -0.888
H9 -1.271 -1.852 -0.370
O10 0.644 -0.678 1.932
H11 1.792 -2.009 -0.387
H12 0.714 -2.990 -1.383
C13 -0.142 -0.511 0.852
N14 -0.598 0.640 0.573
H15 0.067 0.985 3.031
H16 -1.492 2.259 -2.243
C17 0.968 0.506 2.658
C18 -0.302 -1.816 0.124
H19 -0.284 -2.607 0.870
C20 0.494 1.715 -1.928
H21 -1.459 -0.036 -1.266
H22 0.831 -1.245 -1.646

Bonds of each atom but hydrogen, with their lengths:
N3: C20 1.157
C6: H1 1.088, C7 1.530, H16 1.089, C20 1.463
C7: H4 1.091, C6 1.530, N14 1.443, H21 1.092
C8: H11 1.089, H12 1.088, C18 1.529, H22 1.089
O10: C13 1.346, C17 1.426
C13: O10 1.346, N14 1.269, C18 1.503
N14: C7 1.443, C13 1.269
C17: H2 1.084, H5 1.088, O10 1.426, H15 1.086
C18: C8 1.529, H9 1.088, C13 1.503, H19 1.087
C20: N3 1.157, C6 1.463

Double bond: C13=N14
Triple bond: N3#C20

SMILES: CC/C(=N\CCC#N)OC

Atoms in the order of the SMILES: C8, C18, C13, N14, C7, C6, C20, N3, O10, C17

atom x y z
H1 -0.915 -0.361 -1.348
O2 1.107 0.039 -1.437
H3 0.852 -0.855 1.077
H4 2.545 -2.575 0.036
C5 -1.312 4.909 1.835
C6 -1.001 3.664 1.194
H7 -2.483 0.799 0.175
C8 0.059 -1.162 0.394
H9 -3.019 2.934 1.296
H10 0.059 -5.542 -1.932
C11 0.602 2.197 0.151
C12 0.369 -4.652 -1.409
C13 0.407 -2.489 -0.198
C14 1.652 -3.041 -0.350
N15 -1.561 5.914 2.353
C16 -2.009 2.721 0.979
H17 1.075 4.141 0.939
C18 -1.700 1.525 0.352
C19 -0.084 -0.081 -0.690
C20 1.630 -4.285 -1.042
H21 1.370 -0.848 -1.702
H22 -0.869 -1.218 0.966
H23 2.507 -4.878 -1.252
C24 0.304 3.401 0.775
S25 -0.793 -3.496 -0.913
C26 -0.397 1.251 -0.063
H27 1.606 1.992 -0.187

Bonds of each atom but hydrogen, with their lengths:
O2: C19 1.411, H21 0.962
C5: C6 1.434, N15 1.158
C6: C5 1.434, C16 1.397, C24 1.396
C8: H3 1.091, C13 1.494, C19 1.538, H22 1.092
C11: C24 1.388, C26 1.392, H27 1.079
C12: H10 1.078, C20 1.364, S25 1.712
C13: C8 1.494, C14 1.370, S25 1.722
C14: H4 1.079, C13 1.370, C20 1.424
N15: C5 1.158
C16: C6 1.397, H9 1.080, C18 1.385
C18: H7 1.082, C16 1.385, C26 1.395
C19: H1 1.096, O2 1.411, C8 1.538, C26 1.505
C20: C12 1.364, C14 1.424, H23 1.079
C24: C6 1.396, C11 1.388, H17 1.081
S25: C12 1.712, C13 1.722
C26: C11 1.392, C18 1.395, C19 1.505

Triple bond: C5#N15
Aromatic bonds: C6:C16, C6:C24, C11:C24, C11:C26, C12:C20, C12:S25, C13:C14, C13:S25, C14:C20, C16:C18, C18:C26

SMILES: N#Cc1ccc([C@@H](O)Cc2cccs2)cc1

Atoms in the order of the SMILES: N15, C5, C6, C16, C18, C26, C19, O2, C8, C13, C14, C20, C12, S25, C11, C24

atom x y z
H1 -2.975 -0.473 -0.124
H2 -1.413 1.478 -2.352
C3 -1.380 -0.709 -2.477
H4 0.665 -1.267 -0.665
B5 3.335 -1.650 -0.931
C6 -0.372 1.645 1.759
C7 -1.515 1.229 3.967
C8 0.034 -0.167 -2.439
C9 -2.334 0.280 1.780
H10 -1.894 -0.708 -3.425
H11 0.416 0.249 -3.362
C12 -1.214 0.731 -0.318
C13 1.029 -0.834 -1.592
H14 -0.533 1.352 4.423
H15 3.594 -2.624 0.718
C16 -0.278 1.494 0.382
C17 2.336 -0.933 -1.877
H18 2.683 -0.487 -2.807
H19 -2.103 2.116 4.205
O20 2.879 -2.220 0.221
H21 0.539 1.954 -0.157
H22 0.372 2.231 2.284
C23 -1.403 1.043 2.481
C24 -2.241 0.126 0.401
H25 -1.578 -1.563 -1.845
H26 -3.139 -0.204 2.319
H27 -2.003 0.375 4.434
O28 4.679 -1.740 -1.190
H29 4.929 -1.319 -2.012
C30 -1.117 0.596 -1.800

Bonds of each atom but hydrogen, with their lengths:
C3: C8 1.515, H10 1.078, H25 1.081, C30 1.493
B5: C17 1.551, O20 1.364, O28 1.372
C6: C16 1.388, H22 1.083, C23 1.395
C7: H14 1.090, H19 1.090, C23 1.502, H27 1.089
C8: C3 1.515, H11 1.082, C13 1.467, C30 1.522
C9: C23 1.393, C24 1.391, H26 1.083
C12: C16 1.396, C24 1.392, C30 1.491
C13: H4 1.086, C8 1.467, C17 1.341
C16: C6 1.388, C12 1.396, H21 1.081
C17: B5 1.551, C13 1.341, H18 1.088
O20: B5 1.364, H15 0.960
C23: C6 1.395, C7 1.502, C9 1.393
C24: H1 1.083, C9 1.391, C12 1.392
O28: B5 1.372, H29 0.957
C30: H2 1.082, C3 1.493, C8 1.522, C12 1.491

Double bond: C13=C17
Aromatic bonds: C6:C16, C6:C23, C9:C23, C9:C24, C12:C16, C12:C24

SMILES: Cc1ccc([C@@H]2C[C@@H]2/C=C/B(O)O)cc1

Atoms in the order of the SMILES: C7, C23, C6, C16, C12, C30, C3, C8, C13, C17, B5, O20, O28, C24, C9